**Bond dissociation enthalpies of C=CCC(C)(C)Br, computed (isolated molecules, 298.15 K, machine-learned potential, ±0.4 kcal/mol)**

bond: radicals formed, bond dissociation enthalpy (kcal/mol)
C-H: [CH]=CCC(C)(C)Br + [H], 111.0
C-H: C=[C]CC(C)(C)Br + [H], 108.1
C-H: [CH2]C(C)(Br)CC=C + [H], 99.6
C-C: [CH]=C + [CH2]C(C)(C)Br, 98.4
C-C: C=CC[C](C)Br + [CH3], 88.6
C-H: C=C[CH]C(C)(C)Br + [H], 85.4
C-C: [CH2]C=C + C[C](C)Br, 73.5
C-Br: C=CC[C](C)C + [Br], 71.3